Conformers of [SiH3]/C=C/C=C\C=C/C1CC1 (calculated, gas phase, atoms numbered as in the SMILES, hydrogens last, ±0.1 kcal/mol)

conformer  shape                                                  ΔE (kcal/mol)
1          C2-C3-C4-C5 -174°; C4-C5-C6-C7 51°; C6-C7-C8-C9 153°   0.00
2          C2-C3-C4-C5 -172°; C4-C5-C6-C7 50°; C6-C7-C8-C9 155°   0.02
3          C2-C3-C4-C5 179°; C4-C5-C6-C7 179°; C6-C7-C8-C9 147°   0.28
4          C2-C3-C4-C5 -180°; C4-C5-C6-C7 180°; C6-C7-C8-C9 -36°  1.60